Computed proton affinities (gas phase, 298.15 K, machine-learned potential, ±0.02 eV)

**C=CC1CCCC(OC(C)=O)N1**

ion formed: atom; proton affinity (eV)
C=CC1CCCC(OC(C)=O)[NH2+]1: N; 9.892

**C=CC1CCCC(OC)N1**

C=CC1CCCC(OC)[NH2+]1: N; 9.865

**C=CC1CCCC(S)N1**

C=CC1CCCC(S)[NH2+]1: N; 9.792

**C=CC1CCCC(c2ccccc2)N1**

C=CC1CCCC(c2ccccc2)[NH2+]1: N; 10.062

**CC(=O)C1CCCC(C#N)N1**

CC(=O)C1CCCC(C#N)[NH2+]1: N; 9.396
CC(=O)C1CCCC(C#[NH+])N1: N; 8.430

**CC(=O)C1CCCC(C(C)(C)C)N1**

CC(=O)C1CCCC(C(C)(C)C)[NH2+]1: N; 10.140

**CC(=O)C1CCCC(C2CC2)N1**

CC(=O)C1CCCC(C2CC2)[NH2+]1: N; 10.096

**CC(=O)C1CCCC(CO)N1**

CC(=O)C1CCCC(CO)[NH2+]1: N; 10.090